## Conformers (computed, gas phase, atoms numbered as in the SMILES, hydrogens last, from a machine-learned potential, ±0.1 kcal/mol)

### COC[C@@H](CC=O)C(=O)O

conformer,shape,energy above the lowest (kcal/mol)
1,C1-O2-C3-C4 -177°; O2-C3-C4-C5 -63°; C3-C4-C5-C6 -74°; C4-C5-C6-O7 -4°; C3-C4-C8-O9 -132°,0.00
2,C1-O2-C3-C4 -176°; O2-C3-C4-C5 -61°; C3-C4-C5-C6 -166°; C4-C5-C6-O7 12°; C3-C4-C8-O9 -121°,0.15
3,C1-O2-C3-C4 179°; O2-C3-C4-C5 61°; C3-C4-C5-C6 -175°; C4-C5-C6-O7 1°; C3-C4-C8-O9 -94°,0.23
4,C1-O2-C3-C4 -180°; O2-C3-C4-C5 55°; C3-C4-C5-C6 69°; C4-C5-C6-O7 6°; C3-C4-C8-O9 19°,0.64
5,C1-O2-C3-C4 -174°; O2-C3-C4-C5 -59°; C3-C4-C5-C6 -71°; C4-C5-C6-O7 -6°; C3-C4-C8-O9 44°,1.08

### COC[C@@H](CC=O)C(C)=O

conformer,shape,energy above the lowest (kcal/mol)
1,C1-O2-C3-C4 177°; O2-C3-C4-C5 179°; C3-C4-C5-C6 -176°; C4-C5-C6-O7 -1°; C3-C4-C8-C9 104°,0.00
2,C1-O2-C3-C4 -179°; O2-C3-C4-C5 63°; C3-C4-C5-C6 -176°; C4-C5-C6-O7 -3°; C3-C4-C8-C9 101°,0.40
3,C1-O2-C3-C4 -179°; O2-C3-C4-C5 -66°; C3-C4-C5-C6 -165°; C4-C5-C6-O7 22°; C3-C4-C8-C9 51°,1.20
4,C1-O2-C3-C4 74°; O2-C3-C4-C5 58°; C3-C4-C5-C6 -175°; C4-C5-C6-O7 -1°; C3-C4-C8-C9 99°,1.44
5,C1-O2-C3-C4 -179°; O2-C3-C4-C5 56°; C3-C4-C5-C6 67°; C4-C5-C6-O7 3°; C3-C4-C8-C9 21°,2.07

### COC[C@@H](CC=O)C(F)F

conformer,shape,energy above the lowest (kcal/mol)
1,C1-O2-C3-C4 -178°; O2-C3-C4-C5 179°; C3-C4-C5-C6 -74°; C4-C5-C6-O7 -3°; C3-C4-C8-F9 -67°,0.00
2,C1-O2-C3-C4 179°; O2-C3-C4-C5 60°; C3-C4-C5-C6 -168°; C4-C5-C6-O7 0°; C3-C4-C8-F9 56°,0.48
3,C1-O2-C3-C4 179°; O2-C3-C4-C5 52°; C3-C4-C5-C6 61°; C4-C5-C6-O7 8°; C3-C4-C8-F9 179°,0.71
4,C1-O2-C3-C4 179°; O2-C3-C4-C5 175°; C3-C4-C5-C6 -74°; C4-C5-C6-O7 116°; C3-C4-C8-F9 -68°,1.29
5,C1-O2-C3-C4 178°; O2-C3-C4-C5 -54°; C3-C4-C5-C6 -70°; C4-C5-C6-O7 -5°; C3-C4-C8-F9 -77°,1.57

### COC[C@@H](CC=O)CC(C)(C)C

conformer,shape,energy above the lowest (kcal/mol)
1,C1-O2-C3-C4 -179°; O2-C3-C4-C5 -63°; C3-C4-C5-C6 -72°; C4-C5-C6-O7 -5°; C3-C4-C8-C9 140°,0.00
2,C1-O2-C3-C4 -177°; O2-C3-C4-C5 -56°; C3-C4-C5-C6 -162°; C4-C5-C6-O7 8°; C3-C4-C8-C9 93°,0.42
3,C1-O2-C3-C4 -81°; O2-C3-C4-C5 173°; C3-C4-C5-C6 -76°; C4-C5-C6-O7 -5°; C3-C4-C8-C9 142°,0.89
4,C1-O2-C3-C4 -179°; O2-C3-C4-C5 -59°; C3-C4-C5-C6 -167°; C4-C5-C6-O7 -113°; C3-C4-C8-C9 102°,1.12
5,C1-O2-C3-C4 179°; O2-C3-C4-C5 -66°; C3-C4-C5-C6 -70°; C4-C5-C6-O7 -6°; C3-C4-C8-C9 77°,1.25